Distorted molecules: calculated positions (Å) and forces (eV/Å, ±0.009); atoms in the order of the SMILES, hydrogens last

**C#CCC[C@@H](Br)c1ccco1**

Energy above the relaxed shape: 6.501 eV

atom x y z Fx Fy Fz
C1 -2.356 0.209 -2.497 -1.562 -0.332 0.432
C2 -1.209 0.259 -2.123 -4.412 0.706 -2.011
C3 0.117 0.393 -1.926 6.237 -1.270 -0.994
C4 0.576 -0.969 -1.330 4.236 -0.268 2.457
C5 -0.081 -1.300 0.107 0.603 3.147 -1.918
Br6 0.589 -2.891 0.682 0.858 -2.508 0.849
C7 0.202 -0.205 1.188 7.595 -8.856 -9.762
C8 -0.543 0.455 1.812 -18.107 5.153 7.041
C9 0.001 1.452 2.479 7.706 4.206 4.906
C10 1.471 1.260 2.340 -19.487 -7.423 -4.407
O11 1.430 0.247 1.366 3.710 -0.549 -0.111
H12 -3.439 0.106 -2.595 1.122 0.108 -0.079
H13 0.838 0.533 -2.933 -2.254 -0.090 2.406
H14 0.370 1.185 -1.223 0.117 0.049 -0.054
H15 0.509 -1.904 -1.924 -0.604 0.976 -0.094
H16 1.796 -0.923 -1.133 -2.938 0.067 -0.386
H17 -1.120 -1.435 -0.218 -0.068 0.367 1.205
H18 -1.879 0.297 1.961 4.401 0.290 -0.876
H19 -0.172 2.087 3.347 -1.401 -0.127 -0.620
H20 2.263 1.576 2.412 14.248 6.353 2.019

**O=C1N[C@@H](B(O)O)[C@H]1CCO**

Energy above the relaxed shape: 1.084 eV

atom x y z Fx Fy Fz
O1 0.034 2.944 1.350 -1.967 9.674 1.074
C2 0.256 1.869 1.229 2.278 -11.360 -0.218
N3 0.397 0.748 2.169 -0.857 1.331 -1.015
C4 0.751 -0.226 1.111 -0.736 -0.572 1.165
B5 -0.263 -1.487 1.107 0.213 0.724 0.232
O6 0.117 -2.560 0.378 -1.339 -1.370 0.056
O7 -1.456 -1.462 1.801 1.068 -1.916 -1.576
C8 0.526 0.859 0.070 0.887 1.305 -0.660
C9 -0.568 0.730 -0.916 -1.075 1.748 -2.279
C10 -0.262 -0.125 -2.142 0.719 0.544 0.245
O11 0.865 0.459 -2.787 -1.824 3.121 2.934
H12 0.742 0.740 3.105 0.195 0.157 0.499
H13 1.780 -0.497 1.264 0.534 -0.451 -0.508
H14 -0.575 -3.271 0.419 1.057 0.959 -0.096
H15 -1.523 -0.650 2.237 -0.241 1.972 1.133
H16 1.418 1.196 -0.498 -0.223 -0.404 0.514
H17 -0.883 1.771 -1.278 0.693 -1.200 0.387
H18 -1.476 0.357 -0.524 -0.986 -0.633 0.910
H19 0.070 -1.068 -1.791 -0.049 -1.303 0.349
H20 -1.150 -0.267 -2.775 0.323 0.346 -0.009
H21 1.198 -0.036 -3.449 1.332 -2.674 -3.136

**C#CCc1cc(C=O)n[nH]1**

Energy above the relaxed shape: 4.513 eV

atom x y z Fx Fy Fz
C1 2.710 1.247 1.951 23.806 7.763 1.785
C2 1.726 0.863 1.859 -21.507 -8.039 -0.877
C3 0.324 0.457 1.799 0.172 7.983 -5.159
C4 -0.039 0.143 0.362 -3.007 -2.267 -2.033
C5 -1.345 -0.238 -0.168 1.179 -0.379 1.123
C6 -1.074 -0.657 -1.492 3.917 1.007 0.740
C7 -1.841 -1.182 -2.492 -6.562 -0.449 -4.950
O8 -3.141 -1.285 -2.470 4.839 -0.078 0.215
N9 0.296 -0.528 -1.976 -2.369 1.036 6.331
N10 0.808 -0.111 -0.670 2.175 1.260 -1.193
H11 3.831 1.430 2.018 -2.500 -0.027 -0.109
H12 -0.060 -0.186 2.413 -1.662 -3.781 3.697
H13 -0.390 1.594 1.960 2.097 -3.326 -0.088
H14 -2.301 -0.405 0.435 1.580 0.493 -1.255
H15 -1.295 -1.259 -3.556 -0.993 -0.340 2.275
H16 1.777 0.281 -0.593 -1.166 -0.860 -0.502